## Computed isomers (isolated molecules, 298.15 K)

### C9H16 (±0.4 kcal/mol)

isomer: enthalpy above the lowest of these (kcal/mol)
CC#CCCCC(C)C: 0.0
C#CCCCC(C)(C)C: 1.7
C#CCCCCC(C)C: 3.8

### C11H11NOS (±0.2 kcal/mol)

NC(=O)/C=C/C=C/C=C\c1cccs1: 0.0
NC(=O)/C=C/C=C\C=C/c1cccs1: 1.1

### C5H9NOS (±0.18 kcal/mol)

O/N=C(\CS)C1CC1: 0.0
O/N=C(/CS)C1CC1: 1.4

### C9H18OSSi (±0.2 kcal/mol)

C[S@@](=O)/C(=C/[Si](C)(C)C)C1CC1: 0.0
C[S@@](=O)/C(=C\[Si](C)(C)C)C1CC1: 0.8